Electron affinities of radicals (calculated, isolated molecules, 298.15 K, ±2 kJ/mol):

| radical | anion | electron affinity (kJ/mol) |
| --- | --- | --- |
| COC(=O)[CH]Oc1cccc(-c2ccccc2)c1 | COC(=O)[CH-]Oc1cccc(-c2ccccc2)c1 | 179 |
| [CH2]C(=O)NCC[N+](C)(C)[O-] | [CH2-]C(=O)NCC[N+](C)(C)[O-] | 179 |
| N#CCC(=O)C[C](O)C(N)=O | N#CCC(=O)C[C-](O)C(N)=O | 184 |
| CCCC1CC(C(C)=O)SCC1[N]OC(=O)c1ncns1 | CCCC1CC(C(C)=O)SCC1[N-]OC(=O)c1ncns1 | 206 |
| [CH2]C(=O)C1CC(CCC)C(NOC(=O)c2ncns2)CS1 | [CH2-]C(=O)C1CC(CCC)C(NOC(=O)c2ncns2)CS1 | 228 |
| CC(=O)[N]CC[N+](C)(C)[O-] | CC(=O)[N-]CC[N+](C)(C)[O-] | 294 |
| N#CCC(=O)[CH]C(O)C(N)=O | N#CCC(=O)[CH-]C(O)C(N)=O | 300 |
| N#CCC(=O)CC([O])C(N)=O | N#CCC(=O)CC([O-])C(N)=O | 332 |
| N#C[CH]C(=O)CC(O)C(N)=O | N#C[CH-]C(=O)CC(O)C(N)=O | 337 |
| N#CCC(=O)CC(O)C([NH])=O | N#CCC(=O)CC(O)C([NH-])=O | 373 |